Bonds broken and formed (calculated, gas phase, 298.15 K, bond dissociation enthalpies in kcal/mol, from a machine-learned potential, ±0.5 kcal/mol)

CCC1CCCC(C)O1 + hydrogen peroxide (OO) → water (O) + CC1CCCC(CCO)O1
Broken: H-C in CCC1CCCC(C)O1 101.5, O-O in hydrogen peroxide (OO) 50.1
Formed: H-O in water (O) 118.6, C-O in CC1CCCC(CCO)O1 96.4
ΔH = 151.6 - 215.0 = -63.4 kcal/mol

CCC1CCCC(C=O)O1 + chloromethane (CCl) → CC1CCCC(C=O)O1 + chloroethane (CCCl)
Broken: C-C in CCC1CCCC(C=O)O1 88.3, C-Cl in chloromethane (CCl) 83.6
Formed: C-C in CC1CCCC(C=O)O1 89.3, C-Cl in chloroethane (CCCl) 84.7
ΔH = 171.9 - 174.0 = -2.1 kcal/mol